**Computed bond strengths (gas phase, 298.15 K, ±0.02 eV)**

C#Cc1ccccc1C=O:

bond	radicals formed	bond dissociation enthalpy (eV)
C-C	[C]#C + O=Cc1[c]cccc1	6.040
C-C	C#Cc1[c]cccc1 + formyl radical, [CH]=O	4.303
C-H	[C]#Cc1ccccc1C=O + hydrogen atom, [H]	5.713
C-H	C#Cc1[c]cccc1C=O + hydrogen atom, [H]	4.954
C-H	C#Cc1c[c]ccc1C=O + hydrogen atom, [H]	4.901
C-H	C#Cc1cc[c]cc1C=O + hydrogen atom, [H]	4.905
C-H	C#Cc1ccc[c]c1C=O + hydrogen atom, [H]	4.990
C-H	C#Cc1ccccc1[C]=O + hydrogen atom, [H]	3.972

O=C1CCO1:

bond	radicals formed	bond dissociation enthalpy (eV)
C-H	O=C1[CH]CO1 + hydrogen atom, [H]	4.353
C-H	O=C1C[CH]O1 + hydrogen atom, [H]	4.398